Geometry and vibrations, computed (gas phase, Å, at the energy minimum)

**COC(=O)CC(=O)c1cccc(C(C)(C)C)c1, C14H18O3**

Frequencies (harmonic, cm-1): 21, 28, 47, 59, 91, 120, 122, 155, 165, 193, 236, 261, 277, 290, 317, 324, 327, 336, 372, 385, 403, 434, 446, 508, 525, 539, 562, 650, 664, 702, 715, 786, 807, 832, 872, 889, 931, 946, 950, 958, 964, 966, 1008, 1016, 1048, 1054, 1055, 1081, 1110, 1150, 1177, 1186, 1196, 1219, 1246, 1247, 1268, 1297, 1316, 1329, 1343, 1359, 1402, 1403, 1432, 1453, 1464, 1479, 1488, 1492, 1496, 1498, 1507, 1511, 1514, 1525, 1531, 1630, 1652, 1743, 1789, 3026, 3029, 3033, 3067, 3083, 3102, 3105, 3109, 3111, 3113, 3116, 3146, 3150, 3186, 3187, 3200, 3209, 3215
Zero-point energy: 772.1 kJ/mol
Entropy at 298.15 K (vibrations below 60 cm^-1 counted as 60): 556.1 J/(mol K)
Rotational constants (GHz): 0.630, 0.352, 0.273

35
COC(=O)CC(=O)c1cccc(C(C)(C)C)c1
H -1.7778 1.8215 3.5002
H -1.2312 0.1494 3.5873
C 1.9524 0.3241 -2.2016
H 0.8055 1.7330 0.8550
C 3.9170 -0.3146 -1.1195
C -1.1293 1.0465 1.6047
C -0.4531 -1.4178 -1.2316
C 0.8261 -0.1462 -3.0886
C 0.1629 -1.4242 -2.5883
O 2.0647 1.4345 -1.7462
C -0.5408 -0.2537 -0.4734
O 0.1390 -2.4115 -3.2913
H 0.3044 2.4728 2.3766
H -1.4684 2.3144 -0.1389
C -1.5030 -2.6361 0.5482
C -1.0968 -0.2544 0.8110
H -1.8840 -3.5602 0.9597
H -1.9568 3.0337 1.3929
O 2.8257 -0.6642 -1.9802
H 1.2221 -0.3666 -4.0778
H -0.8682 -3.5159 -1.3157
H -2.8122 0.5321 2.8888
H -2.9475 1.7670 0.6558
C -1.5772 -1.4644 1.3052
H 0.1004 0.6609 -3.1613
H -2.0161 -1.5117 2.2907
C -0.9421 -2.6212 -0.7150
H 4.5165 -1.2125 -1.0325
C 0.3079 1.5429 1.8060
H 3.5407 -0.0051 -0.1479
C -1.7779 0.8666 2.9745
C -1.9241 2.1015 0.8274
H -0.1672 0.6774 -0.8753
H 4.4944 0.4959 -1.5553
H 0.8940 0.8061 2.3565

**C[S@](=O)CSC(=O)Cc1ccc(Cl)cc1, C10H11ClO2S2**

Frequencies (harmonic, cm-1): 16, 25, 37, 65, 76, 91, 148, 174, 198, 227, 249, 290, 313, 333, 346, 384, 391, 414, 456, 492, 516, 584, 634, 642, 660, 696, 697, 757, 761, 820, 824, 841, 860, 948, 954, 965, 972, 982, 1036, 1049, 1115, 1121, 1126, 1163, 1199, 1205, 1225, 1234, 1304, 1313, 1331, 1340, 1402, 1439, 1446, 1474, 1480, 1530, 1622, 1644, 1744, 3042, 3063, 3066, 3128, 3144, 3148, 3160, 3182, 3188, 3213, 3214
Zero-point energy: 502.0 kJ/mol
Entropy at 298.15 K (vibrations below 60 cm^-1 counted as 60): 532.7 J/(mol K)
Rotational constants (GHz): 0.683, 0.238, 0.203

26
C[S@](=O)CSC(=O)Cc1ccc(Cl)cc1
H -1.9837 -1.6646 -1.3394
H 1.1886 0.8402 -0.4120
O -1.8080 1.3955 -0.8138
C -0.9744 -1.2788 0.5146
C 0.8974 -3.1325 -0.3691
H 0.6587 1.6418 -1.9329
C -1.9563 -0.2208 0.9550
H -0.7581 3.3841 -0.5668
H -0.0461 4.3123 0.7911
C -0.2018 -2.8385 -1.1657
C 0.1391 -1.5850 1.2940
S 1.6381 3.1790 -0.3902
H -2.9604 -0.4525 0.6042
H 1.9415 -2.7525 1.4629
C 1.0787 -2.5130 0.8597
C 1.4350 1.5802 -1.1725
C -0.0501 3.3617 0.2627
C -1.5421 1.0934 0.3232
S -0.5426 2.0787 1.4108
C -1.1317 -1.9086 -0.7192
O 2.5285 2.9804 0.7744
H -0.3222 -3.3304 -2.1193
H -1.9645 -0.1308 2.0407
H 2.3968 1.3453 -1.6211
Cl 2.0580 -4.2922 -0.9180
H 0.2816 -1.0922 2.2468